A distorted molecule, computed forces (kJ/mol/Å, ±0.9) and positions (Å). Atoms in the order of the SMILES, hydrogens last

C=CO[C@@H](/C=C\C(=C)C)C1CC1:

Energy above the relaxed shape: 414.6 kJ/mol

28
forces, positions
C -279.7 -209.7 -108.3 2.917 -0.961 1.702
C 250.1 -11.5 69.5 1.942 -1.985 1.555
O 459.9 -888.6 469.2 0.686 -1.969 0.951
C -313.6 1235.8 -591.2 0.363 -0.881 0.531
C -113.9 -300.5 -94.4 -0.759 -1.012 -0.480
C -189.5 -490.0 508.0 -1.129 -0.535 -1.730
C -166.6 497.1 -533.9 -0.616 0.551 -2.287
C 393.9 -85.1 424.1 -1.377 0.999 -3.408
C 49.0 115.8 -24.9 0.585 1.327 -1.857
C -144.7 75.3 102.8 -0.075 0.163 1.554
C 193.2 456.3 -282.1 -1.181 1.271 1.365
C -189.8 -588.7 614.1 -1.541 0.130 2.008
H -55.1 93.4 -8.9 3.871 -1.403 2.039
H 65.6 -126.9 63.4 2.717 0.083 1.333
H -82.7 171.5 -67.9 2.241 -3.035 1.913
H 20.0 -90.0 59.8 1.131 -0.309 -0.072
H -7.2 96.3 -20.8 -1.255 -1.986 -0.216
H 157.7 92.7 17.2 -2.072 -1.054 -2.117
H 66.6 254.4 -172.3 -0.978 1.812 -3.853
H -244.8 -148.8 -92.4 -2.234 0.574 -3.721
H 52.6 26.9 23.7 1.394 0.608 -1.971
H -35.8 -147.4 198.5 0.774 2.181 -2.657
H -5.9 -42.9 -216.9 0.565 1.684 -0.742
H -17.9 -21.4 -20.7 0.641 0.440 2.326
H -37.2 -125.5 -105.1 -0.973 2.190 2.008
H 45.7 -37.3 114.0 -1.564 1.524 0.337
H 84.7 164.6 -14.4 -2.177 -0.746 1.651
H 45.6 34.1 -310.3 -1.715 0.121 3.234